**Reaction energies, calculated (gas phase, 298.15 K, machine-learned potential, ±0.03 eV)**

reaction                                                                                            type                                                 heat of reaction (eV)  ΔG (eV)
N#CCNC(=O)NCc1ccccc1 + chlorine (ClCl) ⇌ N#CCNC(=O)NCc1cccc(Cl)c1 + hydrogen chloride (Cl)          chlorination of the aromatic ring                    -1.276                 -1.241
C=CC(NC=CF)C(C)=O + methylamine (CN) ⇌ C=CC(NC=CF)C(C)=NC + water (O)                               imine formation with methylamine                     -0.064                 -0.021
CC(C)c1nnn[nH]1 + methane (C) ⇌ ethane (CC) + CCc1nnn[nH]1                                          exchange of groups with methane                      0.182                  0.131
CC(=O)N1CCC(S(C)(=O)=O)C1 + chlorine (ClCl) ⇌ CC(=O)N1CCC(S(=O)(=O)CCl)C1 + hydrogen chloride (Cl)  chlorination of a saturated carbon                   -0.971                 -0.960
NCCc1ccc(C(F)(F)F)cc1 + methane (C) ⇌ CCc1ccc(C(F)(F)F)cc1 + methylamine (CN)                       exchange of groups with methane                      0.233                  0.134
CSCC(C)CF + hydrogen peroxide (OO) ⇌ CC(CF)CS(C)=O + water (O)                                      oxidation of the sulfur atom with hydrogen peroxide  -2.289                 -2.222